Conformers, calculated (gas phase, atoms numbered as in the SMILES, hydrogens last, ±0.4 kJ/mol):

CO[C@](O)(CCl)C1CC1

| conformer | shape | energy above the lowest (kJ/mol) |
| --- | --- | --- |
| 1 | C1-O2-C3-O4 -61°; O2-C3-O4-H13 -69°; O2-C3-C5-Cl6 68°; O2-C3-C7-C8 -167° | 0.00 |
| 2 | C1-O2-C3-O4 62°; O2-C3-O4-H13 75°; O2-C3-C5-Cl6 -54°; O2-C3-C7-C8 -41° | 5.23 |
| 3 | C1-O2-C3-O4 -71°; O2-C3-O4-H13 -49°; O2-C3-C5-Cl6 -66°; O2-C3-C7-C8 -165° | 7.90 |
| 4 | C1-O2-C3-O4 55°; O2-C3-O4-H13 78°; O2-C3-C5-Cl6 -174°; O2-C3-C7-C8 -39° | 9.85 |
| 5 | C1-O2-C3-O4 -63°; O2-C3-O4-H13 -64°; O2-C3-C5-Cl6 62°; O2-C3-C7-C8 51° | 13.86 |

O=C(CCOC1CCCC1)O[C@H]1CC[C@H]2CCCCO[C@@H]21

| conformer | shape | energy above the lowest (kJ/mol) |
| --- | --- | --- |
| 1 | O1-C2-C3-C4 -138°; C2-C3-C4-O5 60°; C3-C4-O5-C6 -170°; C4-O5-C6-C7 -171°; O1-C2-O11-C12 4° | 0.00 |
| 2 | O1-C2-C3-C4 133°; C2-C3-C4-O5 -54°; C3-C4-O5-C6 154°; C4-O5-C6-C7 -171°; O1-C2-O11-C12 -9° | 3.58 |
| 3 | O1-C2-C3-C4 9°; C2-C3-C4-O5 179°; C3-C4-O5-C6 87°; C4-O5-C6-C7 -166°; O1-C2-O11-C12 -1° | 6.44 |
| 4 | O1-C2-C3-C4 -31°; C2-C3-C4-O5 176°; C3-C4-O5-C6 -89°; C4-O5-C6-C7 -82°; O1-C2-O11-C12 -3° | 6.88 |
| 5 | O1-C2-C3-C4 4°; C2-C3-C4-O5 179°; C3-C4-O5-C6 -173°; C4-O5-C6-C7 -69°; O1-C2-O11-C12 -2° | 7.60 |

O=C(CCOC1CCCC1)O[C@H]1CC[C@@H]2CCCCO[C@@H]21

| conformer | shape | energy above the lowest (kJ/mol) |
| --- | --- | --- |
| 1 | O1-C2-C3-C4 -30°; C2-C3-C4-O5 -69°; C3-C4-O5-C6 162°; C4-O5-C6-C7 -80°; O1-C2-O11-C12 -1° | 0.00 |
| 2 | O1-C2-C3-C4 -131°; C2-C3-C4-O5 57°; C3-C4-O5-C6 -169°; C4-O5-C6-C7 -69°; O1-C2-O11-C12 2° | 0.51 |
| 3 | O1-C2-C3-C4 114°; C2-C3-C4-O5 -80°; C3-C4-O5-C6 84°; C4-O5-C6-C7 79°; O1-C2-O11-C12 -2° | 1.20 |
| 4 | O1-C2-C3-C4 -14°; C2-C3-C4-O5 178°; C3-C4-O5-C6 175°; C4-O5-C6-C7 76°; O1-C2-O11-C12 -2° | 2.00 |
| 5 | O1-C2-C3-C4 -113°; C2-C3-C4-O5 179°; C3-C4-O5-C6 -85°; C4-O5-C6-C7 -80°; O1-C2-O11-C12 1° | 5.33 |

OCCO/N=C/c1ccccn1

| conformer | shape | energy above the lowest (kJ/mol) |
| --- | --- | --- |
| 1 | H13-O1-C2-C3 44°; O1-C2-C3-O4 -77°; C2-C3-O4-N5 65°; C3-O4-N5-C6 178°; N5-C6-C7-C8 5°; hydrogen bond O1-H···N5 2.08 Å | 0.00 |
| 2 | H13-O1-C2-C3 52°; O1-C2-C3-O4 -60°; C2-C3-O4-N5 -76°; C3-O4-N5-C6 178°; N5-C6-C7-C8 1° | 1.36 |
| 3 | H13-O1-C2-C3 55°; O1-C2-C3-O4 -64°; C2-C3-O4-N5 171°; C3-O4-N5-C6 178°; N5-C6-C7-C8 1° | 2.60 |
| 4 | H13-O1-C2-C3 -178°; O1-C2-C3-O4 -177°; C2-C3-O4-N5 -76°; C3-O4-N5-C6 178°; N5-C6-C7-C8 -1° | 9.87 |

OCCO/N=C\c1ccccn1

| conformer | shape | energy above the lowest (kJ/mol) |
| --- | --- | --- |
| 1 | H13-O1-C2-C3 45°; O1-C2-C3-O4 -79°; C2-C3-O4-N5 63°; C3-O4-N5-C6 178°; N5-C6-C7-C8 2°; hydrogen bond O1-H···N5 2.09 Å | 0.00 |
| 2 | H13-O1-C2-C3 57°; O1-C2-C3-O4 -60°; C2-C3-O4-N5 -76°; C3-O4-N5-C6 177°; N5-C6-C7-C8 5° | 1.82 |
| 3 | H13-O1-C2-C3 -57°; O1-C2-C3-O4 60°; C2-C3-O4-N5 77°; C3-O4-N5-C6 -174°; N5-C6-C7-C8 -8° | 1.88 |
| 4 | H13-O1-C2-C3 -59°; O1-C2-C3-O4 55°; C2-C3-O4-N5 75°; C3-O4-N5-C6 -149°; N5-C6-C7-C8 -136°; hydrogen bond O1-H···N12 2.01 Å | 4.83 |

NC[C@H](COC(F)(F)F)C(F)(F)F

| conformer | shape | energy above the lowest (kJ/mol) |
| --- | --- | --- |
| 1 | H14-N1-C2-C3 -156°; N1-C2-C3-C4 -53°; C2-C3-C4-O5 -50°; C3-C4-O5-C6 -179°; C4-O5-C6-F7 -180° | 0.00 |
| 2 | H14-N1-C2-C3 56°; N1-C2-C3-C4 48°; C2-C3-C4-O5 56°; C3-C4-O5-C6 -174°; C4-O5-C6-F7 -58° | 1.55 |
| 3 | H14-N1-C2-C3 -167°; N1-C2-C3-C4 47°; C2-C3-C4-O5 154°; C3-C4-O5-C6 179°; C4-O5-C6-F7 -61° | 2.48 |
| 4 | H14-N1-C2-C3 -75°; N1-C2-C3-C4 -161°; C2-C3-C4-O5 63°; C3-C4-O5-C6 101°; C4-O5-C6-F7 64° | 4.52 |
| 5 | H14-N1-C2-C3 55°; N1-C2-C3-C4 47°; C2-C3-C4-O5 49°; C3-C4-O5-C6 100°; C4-O5-C6-F7 64° | 4.60 |